Geometry, calculated (gas phase, Å, at the energy minimum):

27
C8H15NO3
H -0.4814 2.0523 -2.1631
C 2.0813 -0.5205 -0.6812
H 0.9697 -2.3836 3.2962
H -1.9170 1.2566 -2.8630
C 1.5673 -1.0833 -1.9969
C -1.5280 1.7915 -2.0023
N 1.0045 0.2532 -0.0886
H -0.2734 -1.4623 -1.5006
C 0.3211 -1.6390 2.8472
C -1.2464 1.5962 0.5394
H -0.5804 -2.1245 2.4764
H -2.0789 2.7207 -1.8526
H 2.9208 0.1467 -0.8862
H -0.5000 1.0818 2.4972
C -0.7206 0.5928 1.5465
H 2.3556 -1.6568 -2.4827
C -1.6101 0.9331 -0.7737
H -0.5173 2.3816 0.3505
H 2.4238 -1.3338 -0.0417
H -2.1531 2.0724 0.9240
H -1.4851 -0.1597 1.7402
H 1.2869 -0.2569 -2.6574
H 0.0587 -0.8937 3.5965
C 0.5133 -0.0943 1.0252
O 1.0730 -1.0734 1.7811
O -1.9678 -0.2265 -0.8182
O 0.4833 -1.9705 -1.8121

Structure: CO/C(CCC(C)=O)=N\CCO

20
C8H8BrNO2
H -2.0074 -0.6576 -2.3663
C 1.5003 -1.6131 -0.0171
C 0.3395 -0.8501 -0.1349
O -0.3982 -1.0829 -1.2656
H 1.7432 -2.3113 -0.8050
O -2.6878 1.9732 -0.4919
Br 0.3309 1.3992 -3.0011
H -2.1941 -0.2412 -0.6532
H 3.2105 -2.0571 1.1808
H -2.9715 2.8577 -0.2485
C -0.0076 0.0639 0.8541
C 1.9780 -0.5512 2.0950
H 2.6145 -0.4322 2.9594
C -1.1006 1.1751 -1.8062
H -0.9008 0.6665 0.7818
C 2.3118 -1.4632 1.0949
C -1.5034 -0.2438 -1.4949
N -1.6336 2.2483 -1.3818
H 0.5533 0.9161 2.7337
C 0.8228 0.2038 1.9668

Structure: O/N=C(/Br)COc1ccccc1

20
C8H8BrNO2
O -2.6841 2.3540 -1.6722
H 0.4351 0.3542 -1.3295
C 0.5836 -0.4621 -0.6403
Br -2.6165 1.8644 1.1941
C -1.2048 2.0928 -0.0284
C 0.7509 -1.3380 1.6058
C 0.9403 -2.8294 -0.2796
C 0.1886 2.0782 0.5348
N -1.3622 2.2900 -1.2722
O 0.4466 0.9576 1.3454
H -2.6078 2.4951 -2.6196
H 0.7413 -1.1496 2.6695
H 1.0792 -3.8248 -0.6752
C 0.5839 -0.2612 0.7358
H 0.3111 2.9361 1.1924
H 1.0608 -3.4428 1.7776
C 0.9294 -2.6134 1.0973
H 0.8930 2.1593 -0.2943
H 0.7659 -1.9071 -2.2056
C 0.7657 -1.7534 -1.1357

Structure: O/N=C(\Br)COc1ccccc1